**Bonds broken and formed, calculated (isolated molecules, 298.15 K, bond dissociation enthalpies in kcal/mol, from a machine-learned potential, ±0.5 kcal/mol)**

CC(=O)C(C)C[N+](=O)[O-] + hydrogen sulfide, S -> CC(=O)S + CCC[N+](=O)[O-]
Broken: C-C in CC(=O)C(C)C[N+](=O)[O-] 82.3, S-H in hydrogen sulfide, S 90.9
Formed: C-S in CC(=O)S 74.1, C-H in CCC[N+](=O)[O-] 99.2
ΔH = 173.2 - 173.3 = -0.1 kcal/mol

CC(=O)CC(C)C(C)(C)C + hydrogen fluoride, F -> CC(C)(C)F + CCCC(C)=O
Broken: C-C in CC(=O)CC(C)C(C)(C)C 82.7, F-H in hydrogen fluoride, F 136.3
Formed: C-F in CC(C)(C)F 116.8, C-H in CCCC(C)=O 98.9
ΔH = 219.0 - 215.7 = 3.3 kcal/mol